Molecules in contact, computed (isolated molecules, best geometry found, against the relaxed molecules far apart, ±0.1 kcal/mol):

{"pair": "CC#CCCl with c1ccccc1", "interaction_energy_kcal_per_mol": -4.3, "closest_contact": "H···C 2.90 Å"}
{"pair": "C[C@@H](N)CO with COC=O", "interaction_energy_kcal_per_mol": -4.5, "closest_contact": "O···H 2.25 Å"}